## Geometry (calculated, gas phase, Å, at the energy minimum)

41
C12H22N2O4S
S 0.6009 -0.3083 -3.7434
O 2.6843 1.8530 -2.7692
H -1.2169 0.9250 -1.2979
H 1.6739 -2.3535 -2.0694
H -0.5019 0.4796 4.6143
H -2.9029 0.5527 3.8673
H 0.9771 1.8930 -4.5118
C 0.1073 1.3154 -4.2210
C 1.5721 -0.1011 -2.2307
H -0.3209 -1.3373 -1.0835
H -1.6714 -0.6492 0.6678
C 0.3880 -1.1471 0.9087
H 2.7406 -1.4240 -0.9851
C -0.2117 0.5465 3.5652
C -0.3660 1.2900 -0.7188
O -0.5749 -1.0332 -3.3632
H -2.5379 1.5333 2.4373
O 1.4868 -0.8309 -4.7354
H -0.4285 1.7858 -3.4021
C -2.5901 0.5179 2.8229
C -1.3928 -1.6159 3.2268
C 0.8563 0.4337 -0.9703
H -0.1555 1.6070 3.3171
H -3.3551 -0.0201 2.2603
H 1.2780 -0.8203 1.4549
C -0.8216 -0.2231 1.2157
H 0.0430 1.6284 1.2406
C 1.7724 -1.4454 -1.4814
H -2.0352 -2.2077 2.5719
H -0.4342 -2.1252 3.3177
H -1.8514 -1.5963 4.2156
N 2.8160 0.6457 -2.5968
O 3.8566 0.0256 -2.6834
H -0.5578 1.1521 -5.0668
C -1.2391 -0.1875 2.7022
H 0.7842 0.1118 3.4714
C 0.5921 -1.0175 -0.5799
H 0.1626 -2.1711 1.2044
N -0.6772 1.1537 0.7093
H 1.6696 0.8173 -0.3429
H -0.2188 2.3473 -0.9383

Structure: CC(C)(C)[C@@H]1C[C@@H]2C[C@@]([N+](=O)[O-])(S(C)(=O)=O)[C@H]2CN1

41
C12H22N2O4S
O -2.3971 4.6581 0.5026
H -0.0989 3.0336 2.6010
H 2.2133 -4.3671 0.0954
C 0.2161 -0.3700 -1.4415
N -2.9521 1.8139 0.6301
H -0.1727 0.3548 2.4636
C -0.4642 0.0026 1.4740
O 0.0152 4.2183 0.0751
H -2.2258 2.0304 -1.9900
C -1.5796 2.1941 0.1580
H 3.6527 -2.5615 -0.8924
H 1.9318 -3.9592 -2.1963
H -0.0271 -0.8258 -2.4001
C 2.8780 -1.8068 -0.7493
O -3.8308 1.6331 -0.1890
H -0.5592 -2.0438 -0.3694
C 1.5080 -2.4796 -0.6833
O -3.0783 1.6988 1.8436
H 0.2127 -3.6020 -2.0260
H 2.9415 -1.1085 -1.5835
H 3.0903 -1.2619 0.1688
H -0.6010 4.7398 2.7463
C -1.3536 1.9299 -1.3546
H -0.5351 2.5576 -1.7001
H 0.7741 -1.6014 1.6268
H 0.5474 -4.0013 0.5456
H -1.7951 -0.0926 -0.8168
C 1.5378 -3.5663 0.3962
H 1.1403 0.2009 -1.5481
H -1.4335 -0.5059 1.5612
C 0.3833 -1.4671 -0.3676
H 1.9023 -3.1911 1.3531
C -0.5406 1.0898 0.4371
C -0.9090 3.7408 2.4444
H 1.2830 -2.4651 -2.8550
C 1.2109 -3.1604 -2.0203
H 0.4333 1.5804 0.3637
S -1.2201 3.8740 0.7143
H -1.8150 3.4343 2.9539
C -0.8908 0.5154 -0.9302
N 0.6075 -0.8631 0.9588

Structure: CC(C)(C)[C@@H]1C[C@@H]2C[C@]([N+](=O)[O-])(S(C)(=O)=O)[C@H]2CN1

24
C8H14O2
C 0.8959 1.8054 0.2091
H 1.2890 -1.0886 0.0865
H -0.9906 0.8548 0.5809
H 0.5726 0.1911 -1.9576
H 0.2264 3.0774 -1.4267
H -0.6175 3.3483 0.0965
H 1.0277 3.9383 -0.1239
H -0.8860 1.2019 -1.8442
H -2.2927 -0.7613 -1.3970
H -0.7351 -3.6807 1.7915
C 0.0124 -3.0694 1.2962
O -1.6590 -1.3751 1.2912
C -0.3634 0.3448 -1.4168
C 0.5342 -0.6234 0.7258
O -0.7721 -1.9491 -1.9484
H 1.0485 -0.3472 1.6527
C -1.2171 -0.8754 -1.6092
H 0.9490 -3.0806 1.8531
C 0.3516 3.1142 -0.3456
H 0.2139 -3.4731 0.3021
C -0.4938 -1.6662 1.1235
C -0.0561 0.6183 0.0667
H 1.8451 1.5622 -0.2777
H 1.1170 1.9333 1.2712

Structure: CC[C@@H](CC=O)CC(C)=O

31
C9H16N2OS2Si
H 2.9678 -2.3634 0.7923
C -0.0065 -0.3546 -1.0250
H -1.7189 2.1158 -2.4886
Si 0.7163 -1.4908 0.2615
H -0.1014 -3.6084 -0.7258
H -1.2280 -3.0002 0.4882
H -0.1022 1.5014 0.9620
N -0.7879 0.2605 -3.0366
S 0.4733 -2.1273 -3.2151
C 0.4288 -0.8096 2.0044
C -0.1715 -3.1311 0.2506
H -1.1670 4.5176 1.5203
H 3.0755 -0.7651 0.0504
S 1.5362 0.5680 2.4098
H -0.7163 3.0201 2.3631
C -1.1523 1.2602 -2.1786
C -0.6735 0.9121 -0.9340
C -0.0946 -0.7040 -2.3690
H -1.0035 0.2205 -4.0156
H -0.6110 -0.4960 2.1050
O -2.3166 3.1810 -0.5032
H 0.2622 -3.8067 0.9902
H 1.0327 0.8723 3.6125
C -1.5676 2.7799 0.3708
C 2.5496 -1.7198 0.0163
C -1.4464 3.4822 1.7017
H -2.4229 3.4815 2.1814
H 0.6083 -1.6292 2.7011
H 2.7488 -2.1815 -0.9511
N -0.7870 1.6706 0.2388
H 1.6756 -1.6558 -3.5778

Structure: CC(=O)Nc1c[nH]c(S)c1[Si](C)(C)CS

27
C10H13NO3
H 0.2100 2.3188 -1.1236
H 0.1927 -2.3921 -2.5836
O 1.6340 -1.1698 1.9895
C 0.1099 -0.3429 -3.2218
H 0.3702 -1.8505 -0.1930
H 0.3315 -1.5505 -4.8365
C -0.8934 0.1474 1.7226
H 0.2861 0.0691 -5.2003
C 1.5695 -0.0285 1.6125
H -1.7848 0.5315 1.2142
C 0.2031 1.2831 -1.4379
H 0.4416 1.6951 1.1063
H 3.3571 0.3050 2.0160
C 0.1135 0.9839 -2.7905
O -0.8240 0.6299 3.0439
H 0.0443 1.7831 -3.5173
C -1.8364 0.0766 3.8527
H -2.8301 0.3128 3.4599
H -0.9320 -0.9472 1.7151
H -1.7326 -1.0099 3.9194
C 0.3506 0.6160 0.9923
C 0.2852 -1.0502 -0.9162
H -1.7325 0.5091 4.8434
C 0.2884 0.2755 -0.4808
N -0.0369 -0.6510 -4.5758
C 0.1957 -1.3572 -2.2659
O 2.6193 0.8129 1.6555

Structure: COC[C@@H](C(=O)O)c1ccc(N)cc1

37
C15H17NOS3
H -0.4251 2.4836 -1.4296
N -0.9694 -0.4014 4.2651
C 0.5682 -1.2341 -2.9275
C -0.5245 -0.3967 -2.1998
C -1.4012 -0.5811 3.0466
C 0.2694 1.5512 3.3693
S -1.3923 0.5784 -3.4842
H 2.6978 -0.7309 -3.1123
C -1.0774 0.2271 1.9117
H -2.0642 -1.4247 2.8918
H 0.6759 -3.0507 -1.7511
H -1.7417 -3.3078 -1.6728
H -2.3268 1.0998 -2.6797
C -1.3332 -2.5233 -2.3034
H 0.2999 0.5465 6.5945
H -1.5049 -0.0520 0.9599
H 1.5797 3.3365 3.2342
C -0.1309 0.6712 4.4332
H 2.2310 -1.3897 -1.5486
H 1.5096 1.3817 -2.6148
C -0.2411 1.3018 2.0531
C 0.2281 0.4430 -1.1592
C -0.4837 1.6951 -0.6792
O -1.3981 -1.3015 -1.5652
H 0.3621 -0.2312 -0.3085
H 0.3266 -3.3555 -3.4589
C 0.1458 -2.6771 -2.6277
C 1.5944 0.6522 -1.8047
H -1.9336 -2.4365 -3.2134
H 0.5211 -1.0482 -4.0013
H -1.5396 1.5116 -0.4766
S 0.2591 2.4117 0.8000
C 0.4328 1.0317 5.6435
C 1.9085 -0.7380 -2.3632
C 1.1229 2.5460 3.8052
H 2.3384 1.0121 -1.0964
S 1.4165 2.3994 5.4698

Structure: S[C@@]12OCC[C@@H]1CC[C@H]2CSc1ccnc2cscc12